# Geometry, computed (gas phase, Å, at the energy minimum)

## CS[C@@H]1NC[C@@H]2CSCC[C@H]21, C8H15NS2

26
CS[C@@H]1NC[C@@H]2CSCC[C@H]21 C8H15NS2
C 2.49 -1.62 -1.11
S 2.89 -0.26 -0.00
C 1.29 -0.05 0.83
N 0.82 -1.28 1.48
C -0.66 -1.29 1.47
C -1.06 0.05 0.87
C -2.39 0.11 0.14
S -2.67 1.77 -0.54
C -1.13 1.97 -1.46
C 0.12 1.75 -0.62
C 0.12 0.34 -0.06
H 1.92 -1.29 -1.97
H 1.95 -2.38 -0.55
H 3.44 -2.03 -1.45
H 1.49 0.76 1.54
H 1.21 -1.38 2.40
H -1.06 -1.45 2.46
H -1.01 -2.11 0.83
H -1.06 0.81 1.66
H -3.22 -0.08 0.81
H -2.41 -0.63 -0.66
H -1.17 2.99 -1.84
H -1.13 1.30 -2.32
H 1.01 1.90 -1.23
H 0.15 2.47 0.20
H 0.07 -0.37 -0.89

Rotational constants (GHz): 1.557, 0.531, 0.445

## CS[C@@H]1NC[C@H]2CSCC[C@H]21, C8H15NS2

26
CS[C@@H]1NC[C@H]2CSCC[C@H]21 C8H15NS2
C -2.57 0.78 2.32
S -1.68 -0.76 2.02
C -1.28 -0.53 0.25
N -0.89 -1.77 -0.38
C 0.57 -1.93 -0.31
C 1.08 -0.63 0.31
C 2.47 -0.19 -0.13
S 2.57 0.31 -1.87
C 1.26 1.54 -1.81
C -0.07 0.92 -1.40
C -0.06 0.36 0.02
H -2.93 0.76 3.34
H -3.42 0.87 1.64
H -1.91 1.65 2.19
H -2.18 -0.11 -0.22
H -1.41 -2.56 -0.03
H 0.86 -2.80 0.29
H 0.97 -2.07 -1.32
H 1.11 -0.76 1.39
H 2.81 0.64 0.49
H 3.18 -1.01 -0.01
H 1.20 1.96 -2.81
H 1.54 2.34 -1.12
H -0.86 1.67 -1.47
H -0.32 0.12 -2.10
H -0.03 1.19 0.73

Rotational constants (GHz): 1.752, 0.507, 0.465

## CS[C@@H]1NCC[C@@H]1CN, C6H14N2S

23
CS[C@@H]1NCC[C@@H]1CN C6H14N2S
C -2.95 -0.34 -0.44
S -1.35 0.36 -0.90
C -0.30 -0.60 0.28
N -0.52 -0.31 1.67
C 0.07 1.00 1.94
C 1.29 1.05 1.01
C 1.17 -0.20 0.11
C 1.65 0.02 -1.31
N 1.47 -1.19 -2.11
H -3.69 0.05 -1.13
H -3.23 -0.04 0.57
H -2.93 -1.42 -0.51
H -0.48 -1.65 0.06
H -1.49 -0.39 1.95
H -0.62 1.82 1.68
H 0.33 1.09 2.99
H 2.23 1.03 1.57
H 1.28 1.96 0.40
H 1.74 -1.02 0.54
H 1.15 0.90 -1.74
H 2.71 0.26 -1.27
H 0.50 -1.28 -2.35
H 1.98 -1.10 -2.99

Rotational constants (GHz): 1.594, 1.322, 0.854

## CS[C@@H]1NCC[C@H]1CN, C6H14N2S

23
CS[C@@H]1NCC[C@H]1CN C6H14N2S
C -1.36 2.79 1.01
S -0.35 2.08 -0.29
C -0.36 0.35 0.25
N 0.25 0.20 1.57
C 1.68 -0.00 1.30
C 1.73 -0.88 0.04
C 0.48 -0.48 -0.75
C -0.28 -1.68 -1.28
N -1.50 -1.26 -1.97
H -0.94 2.53 1.98
H -1.35 3.87 0.88
H -2.39 2.43 0.94
H -1.40 0.01 0.28
H -0.13 -0.63 2.01
H 2.17 -0.44 2.16
H 2.12 0.97 1.10
H 2.65 -0.76 -0.53
H 1.66 -1.93 0.33
H 0.76 0.15 -1.61
H 0.39 -2.29 -1.89
H -0.58 -2.31 -0.43
H -1.99 -2.06 -2.34
H -1.26 -0.67 -2.75

Rotational constants (GHz): 1.721, 1.123, 0.799